Relaxed molecules: calculated positions (bohr); atoms in no particular order

atom x y z
C1 -4.121 -2.165 -3.851
H2 -0.615 -5.153 0.765
H3 -0.535 2.854 -0.992
C4 -1.042 -1.141 -0.400
C5 3.230 3.692 3.028
H6 2.277 1.105 -1.185
O7 2.673 -3.284 1.120
C8 0.457 -3.373 0.596
H9 4.973 2.681 2.593
H10 -0.235 -1.727 -4.447
C11 0.497 1.269 -0.158
O12 -0.242 1.115 4.280
H13 -4.539 -2.570 -5.807
C14 -1.769 -1.694 -3.089
H15 -2.751 -1.013 0.749
H16 3.128 5.320 1.773
C17 1.040 1.940 2.574
H18 3.253 4.298 4.987
H19 -5.686 -2.146 -2.535

Bonds of each atom but hydrogen, with their lengths:
C1: H13 2.041, C14 2.517, H19 2.045
C4: C8 2.867, C11 2.870, C14 2.840, H15 2.063
C5: H9 2.061, H16 2.058, C17 2.841, H18 2.051
O7: C8 2.279
C8: H2 2.085, C4 2.867, O7 2.279
C11: H3 2.067, C4 2.870, H6 2.062, C17 2.865
O12: C17 2.288
C14: C1 2.517, C4 2.840, H10 2.049
C17: C5 2.841, C11 2.865, O12 2.288

Double bonds: C1=C14, O7=C8, O12=C17

SMILES: C=C[C@@H](C=O)CC(C)=O

Atoms in the order of the SMILES: C1, C14, C4, C8, O7, C11, C17, C5, O12


atom x y z
O1 2.832 0.166 3.091
O2 -2.258 0.563 0.686
C3 0.977 -1.886 6.717
H4 0.165 -0.654 -4.572
C5 0.273 0.791 -3.104
H6 -1.054 -1.659 6.951
H7 1.471 -3.798 7.291
H8 -3.095 5.236 -6.563
H9 2.291 1.149 -2.801
C10 1.611 -1.508 4.002
C11 0.452 -2.926 -0.002
O12 0.878 -4.515 -1.539
O13 0.637 -3.428 2.539
H14 1.980 -0.509 7.851
C15 -2.133 3.497 -6.095
C16 -0.667 -0.334 -0.676
H17 -1.217 4.612 -2.409
H18 -2.052 2.049 -7.537
C19 -1.093 3.149 -3.834

Bonds of each atom but hydrogen, with their lengths:
O1: C10 2.263
O2: C16 2.278
C3: H6 2.057, H7 2.057, C10 2.814, H14 2.046
C5: H4 2.063, H9 2.072, C16 2.836, C19 2.821
C10: O1 2.263, C3 2.814, O13 2.603
C11: O12 2.251, O13 2.597, C16 2.903
O12: C11 2.251
O13: C10 2.603, C11 2.597
C15: H8 2.042, H18 2.045, C19 2.513
C16: O2 2.278, C5 2.836, C11 2.903
C19: C5 2.821, C15 2.513, H17 2.046

Double bonds: O1=C10, O2=C16, C11=O12, C15=C19

SMILES: C=CCC(=O)C(=O)OC(C)=O

Atoms in the order of the SMILES: C15, C19, C5, C16, O2, C11, O12, O13, C10, C3, O1


atom x y z
H1 5.089 7.108 0.896
H2 -4.587 -4.358 -4.615
O3 3.595 2.519 4.178
O4 -1.997 -1.489 -2.180
H5 0.561 -3.849 -0.441
H6 -1.347 2.202 -2.938
H7 5.092 7.125 4.262
C8 -4.282 -5.982 -3.417
C9 -2.823 -5.835 -1.376
H10 -2.088 -3.003 1.403
C11 0.645 1.182 0.353
C12 -1.480 -3.510 -0.512
H13 -2.533 -7.479 -0.191
C14 3.968 6.768 2.587
H15 2.351 8.032 2.530
O16 1.595 3.620 0.579
H17 1.230 -0.127 1.791
C18 -0.878 0.734 -1.602
H19 -5.194 -7.735 -3.919
C20 3.083 4.080 2.612

Bonds of each atom but hydrogen, with their lengths:
O3: C20 2.270
O4: C12 2.671, C18 2.555
C8: H2 2.041, C9 2.513, H19 2.039
C9: C8 2.513, C12 2.821, H13 2.047
C11: O16 2.626, H17 2.031, C18 2.518
C12: O4 2.671, H5 2.070, C9 2.821, H10 2.072
C14: H1 2.057, H7 2.049, H15 2.053, C20 2.830
O16: C11 2.626, C20 2.561
C18: O4 2.555, H6 2.040, C11 2.518
C20: O3 2.270, C14 2.830, O16 2.561

Double bonds: O3=C20, C8=C9, C11=C18

SMILES: C=CCO/C=C/OC(C)=O

Atoms in the order of the SMILES: C8, C9, C12, O4, C18, C11, O16, C20, C14, O3


atom x y z
C1 0.427 3.592 3.091
H2 1.166 -4.636 -5.667
H3 -0.212 -0.257 3.822
H4 3.740 0.102 1.409
P5 -0.592 -2.736 -2.624
O6 1.460 -2.334 -0.472
C7 -0.136 1.026 2.214
O8 -2.557 0.850 1.062
C9 0.951 5.713 3.729
O10 -2.936 -3.948 -1.275
H11 -2.498 1.726 -0.539
H12 1.384 7.582 4.315
O13 0.394 -5.116 -4.095
O14 -1.012 -0.456 -4.124
H15 -3.603 -2.730 -0.082
H16 2.078 1.462 -1.178
C17 1.945 0.164 0.415

Bonds of each atom but hydrogen, with their lengths:
C1: C7 2.770, C9 2.276
P5: O6 3.001, O10 2.964, O13 2.967, O14 2.761
O6: P5 3.001, C17 2.695
C7: C1 2.770, H3 2.059, O8 2.687, C17 2.883
O8: C7 2.687, H11 1.826
C9: C1 2.276, H12 2.006
O10: P5 2.964, H15 1.831
O13: H2 1.816, P5 2.967
O14: P5 2.761
C17: H4 2.053, O6 2.695, C7 2.883, H16 2.059

Double bond: P5=O14
Triple bond: C1#C9

SMILES: C#C[C@@H](O)COP(=O)(O)O

Atoms in the order of the SMILES: C9, C1, C7, O8, C17, O6, P5, O14, O10, O13


atom x y z
N1 -1.057 -1.399 -4.559
H2 -2.165 -2.550 -3.531
H3 1.585 4.758 -1.234
C4 0.788 -2.044 2.885
H5 -1.503 -5.093 1.134
C6 -1.014 -0.901 1.003
C7 -0.190 0.732 -3.311
C8 0.901 3.442 0.183
H9 0.528 2.197 -4.545
H10 1.721 5.966 3.151
H11 0.084 -2.456 4.755
C12 -0.076 1.060 -0.784
C13 0.988 4.137 2.617
H14 1.155 -4.019 -0.782
H15 -2.925 -0.631 1.689
C16 -0.159 -3.611 0.725
H17 2.722 -1.400 2.807
H18 0.332 2.905 4.109
H19 -1.720 -1.096 -6.310

Bonds of each atom but hydrogen, with their lengths:
N1: H2 1.900, C7 2.617, H19 1.897
C4: C6 2.845, H11 2.040, C16 2.832, H17 2.040
C6: C4 2.845, C12 2.814, H15 2.048, C16 2.855
C7: N1 2.617, H9 2.046, C12 2.551
C8: H3 2.051, C12 2.750, C13 2.533
C12: C6 2.814, C7 2.551, C8 2.750
C13: C8 2.533, H10 2.041, H18 2.043
C16: C4 2.832, H5 2.042, C6 2.855, H14 2.041

Double bonds: C7=C12, C8=C13

SMILES: C=C/C(=C/N)C1CC1

Atoms in the order of the SMILES: C13, C8, C12, C7, N1, C6, C16, C4


atom x y z
Cl1 5.331 -2.393 -1.298
N2 4.963 2.566 0.118
C3 -3.125 2.206 -0.741
C4 2.593 -0.462 2.668
C5 -0.934 2.036 0.686
H6 -0.091 3.737 1.444
H7 2.612 0.997 4.124
C8 -3.109 -2.337 -1.262
C9 -4.215 0.014 -1.721
H10 6.645 -0.175 2.294
H11 2.736 -2.289 3.602
C12 4.981 -0.096 1.084
C13 -6.482 0.173 -3.199
H14 -3.966 -4.025 -2.025
H15 -3.998 4.017 -1.098
C16 0.194 -0.301 1.154
N17 -8.311 0.301 -4.396
O18 5.149 2.808 -2.123
H19 -0.056 -4.298 0.519
C20 -0.917 -2.478 0.170

Bonds of each atom but hydrogen, with their lengths:
Cl1: C12 3.328
N2: C12 2.832, O18 2.262
C3: C5 2.620, C9 2.637, H15 2.042
C4: H7 2.061, H11 2.057, C12 2.889, C16 2.841
C5: C3 2.620, H6 2.044, C16 2.637
C8: C9 2.638, H14 2.041, C20 2.622
C9: C3 2.637, C8 2.638, C13 2.711
C12: Cl1 3.328, N2 2.832, C4 2.889, H10 2.059
C13: C9 2.711, N17 2.190
C16: C4 2.841, C5 2.637, C20 2.635
N17: C13 2.190
O18: N2 2.262
C20: C8 2.622, C16 2.635, H19 2.043

Double bond: N2=O18
Triple bond: C13#N17
Aromatic bonds: C3:C5, C3:C9, C5:C16, C8:C9, C8:C20, C16:C20

SMILES: N#Cc1ccc(C[C@@H](Cl)N=O)cc1

Atoms in the order of the SMILES: N17, C13, C9, C8, C20, C16, C4, C12, Cl1, N2, O18, C5, C3